## Conformers, computed (isolated molecules, atoms numbered as in the SMILES, hydrogens last, machine-learned potential, ±0.4 kJ/mol)

### CC[C@H]1CC[C@@H](C#N)[C@H](C=O)C1

| conformer | shape | energy above the lowest (kJ/mol) |
| --- | --- | --- |
| 1 | C1-C2-C3-C4 174°; C6-C9-C10-O11 8°; C2 on C3 equatorial; C7 on C6 axial; C10 on C9 axial | 0.0 |
| 2 | C1-C2-C3-C4 -62°; C6-C9-C10-O11 8°; C2 on C3 equatorial; C7 on C6 axial; C10 on C9 axial | 3.5 |
| 3 | C1-C2-C3-C4 174°; C6-C9-C10-O11 -136°; C2 on C3 equatorial; C7 on C6 axial; C10 on C9 axial | 5.6 |
| 4 | C1-C2-C3-C4 -62°; C6-C9-C10-O11 -138°; C2 on C3 equatorial; C7 on C6 axial; C10 on C9 axial | 9.2 |
| 5 | C1-C2-C3-C4 59°; C6-C9-C10-O11 -11° | 23.1 |

### CC[C@H]1CC[C@@H](C#N)[C@@H](C=O)C1

| conformer | shape | energy above the lowest (kJ/mol) |
| --- | --- | --- |
| 1 | C1-C2-C3-C4 174°; C6-C9-C10-O11 -11°; C2 on C3 equatorial; C7 on C6 axial; C10 on C9 equatorial | 0.0 |
| 2 | C1-C2-C3-C4 63°; C6-C9-C10-O11 -11°; C2 on C3 equatorial; C7 on C6 axial; C10 on C9 equatorial | 0.1 |
| 3 | C1-C2-C3-C4 -63°; C6-C9-C10-O11 -11°; C2 on C3 equatorial; C7 on C6 axial; C10 on C9 equatorial | 3.3 |
| 4 | C1-C2-C3-C4 178°; C6-C9-C10-O11 128° | 24.0 |
| 5 | C1-C2-C3-C4 179°; C6-C9-C10-O11 -4° | 27.7 |

### CC[C@H]1CC[C@H](C(=O)O)C[C@H]1CO

| conformer | shape | energy above the lowest (kJ/mol) |
| --- | --- | --- |
| 1 | C1-C2-C3-C4 178°; C5-C6-C7-O8 -99°; C6-C7-O9-H25 -177°; C10-C11-C12-O13 -55°; C11-C12-O13-H31 -176°; C2 on C3 equatorial; C7 on C6 equatorial; C12 on C11 axial | 0.0 |
| 2 | C1-C2-C3-C4 56°; C5-C6-C7-O8 -128°; C6-C7-O9-H25 178°; C10-C11-C12-O13 -62°; C11-C12-O13-H31 -52°; C2 on C3 axial; C7 on C6 axial; C12 on C11 equatorial | 1.4 |
| 3 | C1-C2-C3-C4 70°; C5-C6-C7-O8 110°; C6-C7-O9-H25 179°; C10-C11-C12-O13 -56°; C11-C12-O13-H31 -179°; C2 on C3 equatorial; C7 on C6 equatorial; C12 on C11 axial | 3.5 |
| 4 | C1-C2-C3-C4 170°; C5-C6-C7-O8 -106°; C6-C7-O9-H25 -178°; C10-C11-C12-O13 -156°; C11-C12-O13-H31 67°; C2 on C3 equatorial; C7 on C6 equatorial; C12 on C11 axial | 4.5 |
| 5 | C1-C2-C3-C4 70°; C5-C6-C7-O8 -174°; C6-C7-O9-H25 180°; C10-C11-C12-O13 -60°; C11-C12-O13-H31 67°; C2 on C3 equatorial; C7 on C6 equatorial; C12 on C11 axial | 6.5 |

### CC[C@H]1CC[C@H](C(=O)O)C[C@@H]1CO

| conformer | shape | energy above the lowest (kJ/mol) |
| --- | --- | --- |
| 1 | C1-C2-C3-C4 58°; C5-C6-C7-O8 -15°; C6-C7-O9-H25 178°; C10-C11-C12-O13 -70°; C11-C12-O13-H31 175°; C2 on C3 equatorial; C7 on C6 equatorial; C12 on C11 equatorial | 0.0 |
| 2 | C1-C2-C3-C4 -67°; C5-C6-C7-O8 -13°; C6-C7-O9-H25 179°; C10-C11-C12-O13 -67°; C11-C12-O13-H31 177°; C2 on C3 equatorial; C7 on C6 equatorial; C12 on C11 equatorial | 0.6 |
| 3 | C1-C2-C3-C4 167°; C5-C6-C7-O8 -148°; C6-C7-O9-H25 176°; C10-C11-C12-O13 52°; C11-C12-O13-H31 -81°; C2 on C3 axial; C7 on C6 axial; C12 on C11 axial; hydrogen bond O13-H···O8 2.01 Å | 0.7 |
| 4 | C1-C2-C3-C4 -70°; C5-C6-C7-O8 -99°; C6-C7-O9-H25 -177°; C10-C11-C12-O13 57°; C11-C12-O13-H31 68°; C2 on C3 equatorial; C7 on C6 equatorial; C12 on C11 equatorial | 3.6 |
| 5 | C1-C2-C3-C4 141°; C5-C6-C7-O8 -108°; C6-C7-O9-H25 -178°; C10-C11-C12-O13 -66°; C11-C12-O13-H31 69°; C2 on C3 equatorial; C7 on C6 equatorial; C12 on C11 equatorial | 4.0 |

### CC[C@H]1CC[C@@H](C(=O)O)C[C@@H]1CO

| conformer | shape | energy above the lowest (kJ/mol) |
| --- | --- | --- |
| 1 | C1-C2-C3-C4 56°; C5-C6-C7-O8 129°; C6-C7-O9-H25 -178°; C10-C11-C12-O13 54°; C11-C12-O13-H31 58°; C2 on C3 equatorial; C7 on C6 axial; C12 on C11 equatorial | 0.0 |
| 2 | C1-C2-C3-C4 -71°; C5-C6-C7-O8 -8°; C6-C7-O9-H25 177°; C10-C11-C12-O13 56°; C11-C12-O13-H31 65°; C2 on C3 equatorial; C7 on C6 axial; C12 on C11 equatorial | 0.6 |
| 3 | C1-C2-C3-C4 171°; C5-C6-C7-O8 -100°; C6-C7-O9-H25 -178°; C10-C11-C12-O13 58°; C11-C12-O13-H31 64°; C2 on C3 axial; C7 on C6 equatorial; C12 on C11 axial | 8.1 |
| 4 | C1-C2-C3-C4 166°; C5-C6-C7-O8 9°; C6-C7-O9-H25 -179°; C10-C11-C12-O13 -64°; C11-C12-O13-H31 -78°; C2 on C3 axial; C7 on C6 equatorial; C12 on C11 axial | 13.0 |
| 5 | C1-C2-C3-C4 71°; C5-C6-C7-O8 103°; C6-C7-O9-H25 177°; C10-C11-C12-O13 63°; C11-C12-O13-H31 64° | 17.1 |

### CC[C@H]1CC[C@H](C(=O)OC)C[C@H]1[N+](=O)[O-]

| conformer | shape | energy above the lowest (kJ/mol) |
| --- | --- | --- |
| 1 | C1-C2-C3-C4 172°; C5-C6-C7-O8 -103°; C6-C7-O9-C10 -178°; C11-C12-N13-O14 -124°; C2 on C3 equatorial; C7 on C6 equatorial; N13 on C12 axial | 0.0 |
| 2 | C1-C2-C3-C4 64°; C5-C6-C7-O8 -105°; C6-C7-O9-C10 -178°; C11-C12-N13-O14 57°; C2 on C3 equatorial; C7 on C6 equatorial; N13 on C12 axial | 1.9 |
| 3 | C1-C2-C3-C4 173°; C5-C6-C7-O8 -19°; C6-C7-O9-C10 178°; C11-C12-N13-O14 -118°; C2 on C3 equatorial; C7 on C6 equatorial; N13 on C12 axial | 2.5 |
| 4 | C1-C2-C3-C4 61°; C5-C6-C7-O8 -118°; C6-C7-O9-C10 180°; C11-C12-N13-O14 11°; C2 on C3 axial; C7 on C6 axial; N13 on C12 equatorial | 2.9 |
| 5 | C1-C2-C3-C4 64°; C5-C6-C7-O8 -22°; C6-C7-O9-C10 178°; C11-C12-N13-O14 -119°; C2 on C3 equatorial; C7 on C6 equatorial; N13 on C12 axial | 4.4 |